Electron affinities of radicals (computed, isolated molecules, 298.15 K, ±2 kJ/mol)

radical: anion, electron affinity (kJ/mol)
[O]c1ccccc1[N+](=O)[O-]: O=[N+]([O-])c1ccccc1[O-], 304.4
[O]Cc1ccccc1-c1ccccc1: [O-]Cc1ccccc1-c1ccccc1, 224.4
[O]Cc1ccccc1Br: [O-]Cc1ccccc1Br, 226.3